## Reaction enthalpies from bond strengths (computed, gas phase, 298.15 K, bond dissociation enthalpies in kJ/mol, ±3 kJ/mol)

C=CCC=CCOC(C=C)CC(=O)O + CCl → C=CC(CC(=O)O)OC + C=CCC=CCCl; broken O-C in C=CCC=CCOC(C=C)CC(=O)O 303.6, C-Cl in CCl 349.7; formed O-C in C=CC(CC(=O)O)OC 358.1, C-Cl in C=CCC=CCCl 291.9; ΔH 653.3 - 650.0 = 3.3 kJ/mol